Computed reaction energies (gas phase, 298.15 K, ±2 kJ/mol):

| reaction | reaction enthalpy (kJ/mol) | Gibbs energy of reaction (kJ/mol) |
| --- | --- | --- |
| N#CC(N)C[N+](=O)[O-] + ClCl → N#CC(N)(Cl)C[N+](=O)[O-] + Cl | -113 | -108 |
| N#CC(N)C[N+](=O)[O-] + C → CC[N+](=O)[O-] + N#CCN | 6 | -3 |
| N#CC(N)C[N+](=O)[O-] + ClCl → N#CC(N)C(Cl)[N+](=O)[O-] + Cl | -98 | -95 |
| N#CC(N)C[N+](=O)[O-] + 3 [H][H] → N#CC(N)CN + 2 O | -452 | -437 |
| N#CC(N)C[N+](=O)[O-] + C → C#N + CC(N)C[N+](=O)[O-] | 17 | 18 |
| N#CC(N)C[N+](=O)[O-] + O → NC(=O)C(N)C[N+](=O)[O-] | -101 | -53 |
| CC(=C=O)C(F)(F)F + ClCl → O=C=C(CCl)C(F)(F)F + Cl | -105 | -103 |
| CC(=C=O)C(F)(F)F + C → CC(C)=C=O + FC(F)F | 27 | 22 |
| CC(=C=O)C(F)(F)F + C → CC(F)(F)F + CC=C=O | -5 | -10 |
| N#CCNC(N)=S + O → NC(=O)CNC(N)=S | -99 | -53 |
| N#CCNC(N)=S + C → C#N + CCNC(N)=S | 19 | 19 |
| N#CCNC(N)=S + C → CC#N + CNC(N)=S | -6 | -11 |
| N#CCNC(N)=S + ClCl → N#CC(Cl)NC(N)=S + Cl | -106 | -103 |
| COC(=O)C(C)C#N + ClCl → COC(=O)C(C#N)CCl + Cl | -108 | -105 |
| COC(=O)C(C)C#N + C → C#N + COC(=O)C(C)C | 23 | 22 |
| COC(=O)C(C)C#N + ClCl → COC(=O)C(C)(Cl)C#N + Cl | -96 | -92 |
| COC(=O)C(C)C#N + O → CC(C#N)C(=O)O + CO | 23 | 19 |
| COC(=O)C(C)C#N + O → COC(=O)C(C)C(N)=O | -89 | -40 |
| C#CCNC(=O)OC + ClCl → C#CC(Cl)NC(=O)OC + Cl | -119 | -115 |
| C#CCNC(=O)OC + C → C#CC + CNC(=O)OC | 2 | -4 |
| C#CCNC(=O)OC + C → C#C + CCNC(=O)OC | 15 | 16 |
| C#CCNC(=O)OC + O → C#CCNC(=O)O + CO | 18 | 13 |
| C#CCNC(=O)OC + O → C#CCN + COC(=O)O | 27 | 25 |
| C#CCNC(=O)OC + ClCl → C#CCNC(=O)OCCl + Cl | -121 | -117 |
| C#CCNC(=O)OC + [H][H] → C=CCNC(=O)OC | -178 | -140 |
| CC(=O)CC=NCBr + [H][H] → CC(O)CC=NCBr | -72 | -31 |
| CC(=O)CC=NCBr + Cl → CC(=O)CC=NCCl + Br | 9 | 8 |
| CC(=O)CC=NCBr + ClCl → O=C(CCl)CC=NCBr + Cl | -106 | -100 |
| CC(=O)CC=NCBr + ClCl → CC(=O)CC=NC(Cl)Br + Cl | -114 | -110 |
| CC(=O)CC=NCBr + CO → COC(C)(O)CC=NCBr | -48 | 12 |
| CC(=O)CC=NCBr + CN → CN=C(C)CC=NCBr + O | -4 | 2 |
| CC(=O)CC=NCBr + NO → CC(CC=NCBr)=NO + O | -47 | -38 |
| CC(=O)CC=NCBr + C → CC=O + CCC=NCBr | 35 | 27 |
| O=C(S)C1CC1 + ClCl → O=C(S)C1(Cl)CC1 + Cl | -111 | -106 |
| O=C(S)C1CC1 + C → CC1CC1 + O=CS | 53 | 46 |
| O=C(S)C1CC1 + [H][H] → CC(C)C(=O)S | -147 | -114 |
| O=C(S)C1CC1 + ClCl → O=C(S)C1CC1Cl + Cl | -112 | -110 |
| O=C(S)C1CC1 + [H][H] → CCCC(=O)S | -142 | -109 |
| CP(C)C1CCSCN1 + OO → CP(C)C1CCS(=O)CN1 + O | -221 | -214 |
| CP(C)C1CCSCN1 + ClCl → CP(CCl)C1CCSCN1 + Cl | -115 | -112 |
| CP(C)C1CCSCN1 + ClCl → CP(C)C1CC(Cl)SCN1 + Cl | -125 | -122 |
| CC#CCCOC(C)=O + [H][H] → CC=CCCOC(C)=O | -162 | -121 |
| CC#CCCOC(C)=O + C → CC + CC#CCCOC=O | 42 | 41 |
| CC#CCCOC(C)=O + ClCl → CC#CCC(Cl)OC(C)=O + Cl | -127 | -124 |
| CC#CCCOC(C)=O + C → C#CCCOC(C)=O + CC | 29 | 29 |
| CC#CCCOC(C)=O + ClCl → CC#CCCOC(=O)CCl + Cl | -96 | -92 |
| CC#CCCOC(C)=O + O → CC#CCCO + CC(=O)O | 12 | 7 |
| CC#CC1=CC1SC + BrBr → CC#CC1(Br)C(Br)C1SC | -176 | -125 |
| CC#CC1=CC1SC + C → C#CC1=CC1SC + CC | 34 | 35 |
| CC#CC1=CC1SC + Br → CC#CC1(Br)CC1SC | -145 | -96 |
| CC#CC1=CC1SC + [H][H] → CC#CC1CC1SC | -210 | -171 |
| CC#CC1=CC1SC + O → CC#CC1C(O)C1SC | -126 | -75 |
| CC#CC1=CC1SC + O → CC#CC1(O)CC1SC | -125 | -74 |
| CC#CC1=CC1SC + Br → CC#CC1C(Br)C1SC | -145 | -97 |
| CC#CC1=CC1SC + OO → CC#CC1=CC1S(C)=O + O | -218 | -211 |
| N#CC1CCC(C=O)C1 + CN → CN=CC1CCC(C#N)C1 + O | -19 | -13 |
| N#CC1CCC(C=O)C1 + CO → COC(O)C1CCC(C#N)C1 | -52 | 2 |
| N#CC1CCC(C=O)C1 + ClCl → N#CC1CC(C=O)CC1Cl + Cl | -122 | -119 |
| N#CC1CCC(C=O)C1 + ClCl → N#CC1CC(Cl)C(C=O)C1 + Cl | -123 | -120 |
| N#CC1CCC(C=O)C1 + O → N#CC1CCC(C(O)O)C1 | -31 | 18 |
| N#CC1CCC(C=O)C1 + [H][H] → N#CC1CCC(CO)C1 | -73 | -37 |
| N#CC1CCC(C=O)C1 + NO → N#CC1CCC(C=NO)C1 + O | -53 | -46 |
| N#CC1CCC(C=O)C1 + C → C#N + CC1CCC(C=O)C1 | 40 | 38 |
| COC1CCN(C#N)C1 + O → COC1CCN(C(N)=O)C1 | -132 | -82 |
| COC1CCN(C#N)C1 + ClCl → N#CN1CCC(OCCl)C1 + Cl | -133 | -130 |
| COC1CCN(C#N)C1 + ClCl → COC1(Cl)CCN(C#N)C1 + Cl | -137 | -133 |